# Electron affinities of radicals (calculated, isolated molecules, 298.15 K, from a machine-learned potential, ±0.6 kcal/mol)

radical: anion | electron affinity (kcal/mol)
O=C(O)[CH]C(CO)CCC(F)(F)F: O=C(O)[CH-]C(CO)CCC(F)(F)F | 48.1
Fc1ccncc1[S]: Fc1ccncc1[S-] | 63.7
[O]C(=O)CC(CO)CCC(F)(F)F: O=C([O-])CC(CO)CCC(F)(F)F | 96.1